**Calculated conformers of NC(=O)[C@@H]1O[C@@H]1Br (isolated molecules, atoms numbered as in the SMILES, hydrogens last, ±0.004 eV)**

| conformer | shape | energy above the lowest (eV) |
| --- | --- | --- |
| 1 | H8-N1-C2-O3 -9°; N1-C2-C4-O5 -4° | 0.000 |
| 2 | H8-N1-C2-O3 11°; N1-C2-C4-O5 176° | 0.225 |